## Tautomeric equilibria, calculated (isolated molecules, 298.15 K, machine-learned potential, ±3 kJ/mol)

{"tautomer_a": "O=C(CC(F)(F)F)Nc1cncc(Br)c1", "tautomer_b": "OC(CC(F)(F)F)=Nc1cncc(Br)c1", "delta_h_a_to_b_kj_per_mol": 47.4, "delta_g_a_to_b_kj_per_mol": 48.1}
{"tautomer_a": "O=C(CC(F)(F)F)Nc1cncc(Br)c1", "tautomer_b": "OC(=CC(F)(F)F)Nc1cncc(Br)c1", "delta_h_a_to_b_kj_per_mol": 86.2, "delta_g_a_to_b_kj_per_mol": 86.1}
{"tautomer_a": "O=C(CC(F)(F)F)OB(O)C1NCOCC2COCCC21", "tautomer_b": "OB(OC(O)=CC(F)(F)F)C1NCOCC2COCCC21", "delta_h_a_to_b_kj_per_mol": 100.7, "delta_g_a_to_b_kj_per_mol": 98.4}